# Bonds broken and formed (computed, isolated molecules, 298.15 K, bond dissociation enthalpies in kJ/mol, ±2 kJ/mol)

CC(=O)c1ccc(Cl)[nH]1 + hydrogen bromide, Br -> bromomethane, CBr + O=Cc1ccc(Cl)[nH]1; broken C-C in CC(=O)c1ccc(Cl)[nH]1 366, Br-H in hydrogen bromide, Br 365; formed C-Br in bromomethane, CBr 294, C-H in O=Cc1ccc(Cl)[nH]1 386; ΔH 731 - 680 = 51 kJ/mol